Computed proton affinities (gas phase, 298.15 K, ±0.5 kcal/mol)

**O=C(O)C=CCOO**

ion formed: atom; proton affinity (kcal/mol)
- OOCC=CC(O)=[OH+]: O; 198.2

**C#CCC=CCOC(C)=O**

- C#CCC=CCOC(C)=[OH+]: O; 200.9
- C#CCC=CC[OH+]C(C)=O: O; 187.5

**N#Cc1ccc(C(N)=O)s1**

- [NH+]#Cc1ccc(C(N)=O)s1: N; 192.4